**Effects of one substituent (computed, gas phase, 298.15 K, ±0.5 kcal/mol)**

Bond dissociation enthalpy

{"substituent": "methyl", "molecule": "CCC#CCC(F)(F)F", "product": "C[CH]C#CCC(F)(F)F + [H]", "bond_dissociation_enthalpy_kcal_per_mol": 88.8}
{"substituent": "methylthio", "molecule": "CSCC#CCC(F)(F)F", "product": "CS[CH]C#CCC(F)(F)F + [H]", "bond_dissociation_enthalpy_kcal_per_mol": 82.3}
{"substituent": "carboxy", "molecule": "O=C(O)CC#CCC(F)(F)F", "product": "O=C(O)[CH]C#CCC(F)(F)F + [H]", "bond_dissociation_enthalpy_kcal_per_mol": 85.7}
{"substituent": "ethynyl", "molecule": "C#CCC#CCC(F)(F)F", "product": "C#C[CH]C#CCC(F)(F)F + [H]", "bond_dissociation_enthalpy_kcal_per_mol": 80.9}
{"substituent": "cyano", "molecule": "N#CCC#CCC(F)(F)F", "product": "N#C[CH]C#CCC(F)(F)F + [H]", "bond_dissociation_enthalpy_kcal_per_mol": 84.1}

{"substituent": "carbamoyl", "molecule": "CCCOC(=O)C(N)C(N)=O", "product": "[CH2]CC + NC(=O)C(N)C([O])=O", "bond_dissociation_enthalpy_kcal_per_mol": 91.6}
{"substituent": "phenyl", "molecule": "CCCOC(=O)C(N)c1ccccc1", "product": "[CH2]CC + NC(C([O])=O)c1ccccc1", "bond_dissociation_enthalpy_kcal_per_mol": 91.1}
{"substituent": "nitro", "molecule": "CCCOC(=O)C(N)[N+](=O)[O-]", "product": "[CH2]CC + NC(C([O])=O)[N+](=O)[O-]", "bond_dissociation_enthalpy_kcal_per_mol": 95.0}
{"substituent": "acetoxy", "molecule": "CCCOC(=O)C(N)OC(C)=O", "product": "[CH2]CC + CC(=O)OC(N)C([O])=O", "bond_dissociation_enthalpy_kcal_per_mol": 91.1}
{"substituent": "acetamido", "molecule": "CCCOC(=O)C(N)NC(C)=O", "product": "[CH2]CC + CC(=O)NC(N)C([O])=O", "bond_dissociation_enthalpy_kcal_per_mol": 91.6}

Proton affinity

{"substituent": "cyclopropyl", "molecule": "O=C(CS)c1cccc(C2CC2)c1", "product": "[OH+]=C(CS)c1cccc(C2CC2)c1", "proton_affinity_kcal_per_mol": 211.5}
{"substituent": "nitro", "molecule": "O=C(CS)c1cccc([N+](=O)[O-])c1", "product": "O=[N+]([O-])c1cccc(C(=[OH+])CS)c1", "proton_affinity_kcal_per_mol": 193.0}
{"substituent": "carbamoyl", "molecule": "NC(=O)c1cccc(C(=O)CS)c1", "product": "NC(=O)c1cccc(C(=[OH+])CS)c1", "proton_affinity_kcal_per_mol": 207.6}
{"substituent": "hydroxy", "molecule": "O=C(CS)c1cccc(O)c1", "product": "Oc1cccc(C(=[OH+])CS)c1", "proton_affinity_kcal_per_mol": 208.6}
{"substituent": "fluoro", "molecule": "O=C(CS)c1cccc(F)c1", "product": "[OH+]=C(CS)c1cccc(F)c1", "proton_affinity_kcal_per_mol": 204.7}